**Bonds broken and formed, computed (isolated molecules, 298.15 K, bond dissociation enthalpies in kJ/mol, ±3 kJ/mol)**

Cc1nccnc1C(=O)C(F)(F)F + chlorine, ClCl → O=C(c1nccnc1CCl)C(F)(F)F + hydrogen chloride, Cl: ΔH -102.1 kJ/mol
  broken: C-H in Cc1nccnc1C(=O)C(F)(F)F 380.3, Cl-Cl in chlorine, ClCl 242.0
  formed: C-Cl in O=C(c1nccnc1CCl)C(F)(F)F 293.3, H-Cl in hydrogen chloride, Cl 431.1